**Computed conformers (isolated molecules, atoms numbered as in the SMILES, hydrogens last, ±0.1 kcal/mol)**

FC(F)(F)O/C=C\c1cccs1

conformer: shape | energy above the lowest (kcal/mol)
1: F1-C2-O5-C6 60°; C2-O5-C6-C7 169°; C6-C7-C8-C9 180° | 0.00
2: F1-C2-O5-C6 60°; C2-O5-C6-C7 180°; C6-C7-C8-C9 1° | 0.51

C[Si](C)(C)/C=N/OC(=O)CC(N)=O

1: C1-Si2-C5-N6 118°; C5-N6-O7-C8 -179°; N6-O7-C8-O9 2°; O7-C8-C10-C11 -143°; C8-C10-C11-N12 -33°; hydrogen bond N12-H···O9 2.00 Å | 0.00
2: C1-Si2-C5-N6 10°; C5-N6-O7-C8 -171°; N6-O7-C8-O9 4°; O7-C8-C10-C11 -141°; C8-C10-C11-N12 -34°; hydrogen bond N12-H···O9 2.01 Å | 0.05
3: C1-Si2-C5-N6 -9°; C5-N6-O7-C8 173°; N6-O7-C8-O9 -2°; O7-C8-C10-C11 -151°; C8-C10-C11-N12 -31°; hydrogen bond N12-H···O9 1.99 Å | 0.11
4: C1-Si2-C5-N6 1°; C5-N6-O7-C8 -179°; N6-O7-C8-O9 -179°; O7-C8-C10-C11 178°; C8-C10-C11-N12 6°; hydrogen bond N12-H···O9 1.93 Å | 0.46
5: C1-Si2-C5-N6 126°; C5-N6-O7-C8 -173°; N6-O7-C8-O9 172°; O7-C8-C10-C11 79°; C8-C10-C11-N12 40° | 1.05

C[Si](C)(C)/C=N\OC(=O)CC(N)=O

1: C1-Si2-C5-N6 -61°; C5-N6-O7-C8 -179°; N6-O7-C8-O9 180°; O7-C8-C10-C11 179°; C8-C10-C11-N12 0°; hydrogen bond N12-H···O9 1.94 Å | 0.00
2: C1-Si2-C5-N6 62°; C5-N6-O7-C8 -180°; N6-O7-C8-O9 1°; O7-C8-C10-C11 -138°; C8-C10-C11-N12 -37°; hydrogen bond N12-H···O9 2.03 Å | 0.11
3: C1-Si2-C5-N6 59°; C5-N6-O7-C8 -180°; N6-O7-C8-O9 -2°; O7-C8-C10-C11 145°; C8-C10-C11-N12 34°; hydrogen bond N12-H···O9 2.01 Å | 0.13
4: C1-Si2-C5-N6 -174°; C5-N6-O7-C8 152°; N6-O7-C8-O9 -5°; O7-C8-C10-C11 117°; C8-C10-C11-N12 47°; hydrogen bond N12-H···O9 2.13 Å | 0.29

N#CCC/C(N)=N/O

1: C2-C3-C4-C5 -67°; C3-C4-C5-N6 76°; C4-C5-N6-H13 -167°; C5-N7-O8-H15 -180° | 0.00
2: C2-C3-C4-C5 -74°; C3-C4-C5-N6 58°; C4-C5-N6-H13 171°; C5-N7-O8-H15 178° | 0.42
3: C2-C3-C4-C5 177°; C3-C4-C5-N6 -70°; C4-C5-N6-H13 -32°; C5-N7-O8-H15 -177° | 1.09
4: C2-C3-C4-C5 -177°; C3-C4-C5-N6 114°; C4-C5-N6-H13 -21°; C5-N7-O8-H15 -180° | 2.24

S=C(CBr)[C@@H]1CO1

1: S1-C2-C3-Br4 90°; S1-C2-C5-C6 -145° | 0.00
2: S1-C2-C3-Br4 -99°; S1-C2-C5-C6 -119° | 0.64

CC/C=N/Cc1ccccc1

1: C1-C2-C3-N4 0°; C3-N4-C5-C6 123°; N4-C5-C6-C7 45° | 0.00
2: C1-C2-C3-N4 1°; C3-N4-C5-C6 -123°; N4-C5-C6-C7 148° | 0.03
3: C1-C2-C3-N4 117°; C3-N4-C5-C6 122°; N4-C5-C6-C7 46° | 0.40
4: C1-C2-C3-N4 118°; C3-N4-C5-C6 -122°; N4-C5-C6-C7 -47° | 0.46